## Bond dissociation enthalpy by substituent, computed (isolated molecules, 298.15 K, ±2 kJ/mol)

substituent	molecule	product	bond dissociation enthalpy (kJ/mol)
bromo	CS(=O)(=O)N1CCN(Br)CC1	CS(=O)(=O)N1[CH]CN(Br)CC1 + [H]	396.4
ethyl	CCN1CCN(S(C)(=O)=O)CC1	CCN1C[CH]N(S(C)(=O)=O)CC1 + [H]	399.3
tert-butyl	CC(C)(C)N1CCN(S(C)(=O)=O)CC1	CC(C)(C)N1C[CH]N(S(C)(=O)=O)CC1 + [H]	399.4
acetamido	CC(=O)NN1CCN(S(C)(=O)=O)CC1	CC(=O)NN1C[CH]N(S(C)(=O)=O)CC1 + [H]	399.4
benzyl	CS(=O)(=O)N1CCN(Cc2ccccc2)CC1	CS(=O)(=O)N1[CH]CN(Cc2ccccc2)CC1 + [H]	399.4
methoxycarbonyl	COC(=O)N1CCN(S(C)(=O)=O)CC1	COC(=O)N1C[CH]N(S(C)(=O)=O)CC1 + [H]	399.5
nitro	CS(=O)(=O)N1CCN([N+](=O)[O-])CC1	CS(=O)(=O)N1[CH]CN([N+](=O)[O-])CC1 + [H]	399.5
methoxy	CON1CCN(S(C)(=O)=O)CC1	CON1C[CH]N(S(C)(=O)=O)CC1 + [H]	399.5
chloro	CS(=O)(=O)N1CCN(Cl)CC1	CS(=O)(=O)N1[CH]CN(Cl)CC1 + [H]	399.7
cyano	CS(=O)(=O)N1CCN(C#N)CC1	CS(=O)(=O)N1[CH]CN(C#N)CC1 + [H]	399.7
methyl	CN1CCN(S(C)(=O)=O)CC1	CN1C[CH]N(S(C)(=O)=O)CC1 + [H]	399.7
formyl	CS(=O)(=O)N1CCN(C=O)CC1	CS(=O)(=O)N1[CH]CN(C=O)CC1 + [H]	399.8
cyclopropyl	CS(=O)(=O)N1CCN(C2CC2)CC1	CS(=O)(=O)N1[CH]CN(C2CC2)CC1 + [H]	399.9
mercapto	CS(=O)(=O)N1CCN(S)CC1	CS(=O)(=O)N1[CH]CN(S)CC1 + [H]	399.9
phenyl	CS(=O)(=O)N1CCN(c2ccccc2)CC1	CS(=O)(=O)N1[CH]CN(c2ccccc2)CC1 + [H]	399.9
acetoxy	CC(=O)ON1CCN(S(C)(=O)=O)CC1	CC(=O)ON1C[CH]N(S(C)(=O)=O)CC1 + [H]	400.0
amino	CS(=O)(=O)N1CCN(N)CC1	CS(=O)(=O)N1[CH]CN(N)CC1 + [H]	400.3
aminomethyl	CS(=O)(=O)N1CCN(CN)CC1	CS(=O)(=O)N1[CH]CN(CN)CC1 + [H]	400.3
dimethylamino	CN(C)N1CCN(S(C)(=O)=O)CC1	CN(C)N1C[CH]N(S(C)(=O)=O)CC1 + [H]	400.4
ethynyl	C#CN1CCN(S(C)(=O)=O)CC1	C#CN1C[CH]N(S(C)(=O)=O)CC1 + [H]	400.5
trifluoromethyl	CS(=O)(=O)N1CCN(C(F)(F)F)CC1	CS(=O)(=O)N1[CH]CN(C(F)(F)F)CC1 + [H]	400.7
isopropyl	CC(C)N1CCN(S(C)(=O)=O)CC1	CC(C)N1C[CH]N(S(C)(=O)=O)CC1 + [H]	400.7
vinyl	C=CN1CCN(S(C)(=O)=O)CC1	C=CN1C[CH]N(S(C)(=O)=O)CC1 + [H]	400.8
methylthio	CSN1CCN(S(C)(=O)=O)CC1	CSN1C[CH]N(S(C)(=O)=O)CC1 + [H]	400.9
carboxy	CS(=O)(=O)N1CCN(C(=O)O)CC1	CS(=O)(=O)N1[CH]CN(C(=O)O)CC1 + [H]	401.0
hydroxy	CS(=O)(=O)N1CCN(O)CC1	CS(=O)(=O)N1[CH]CN(O)CC1 + [H]	401.8
methylsulfonyl	CS(=O)(=O)N1CCN(S(C)(=O)=O)CC1	CS(=O)(=O)N1[CH]CN(S(C)(=O)=O)CC1 + [H]	402.0
carbamoyl	CS(=O)(=O)N1CCN(C(N)=O)CC1	CS(=O)(=O)N1[CH]CN(C(N)=O)CC1 + [H]	403.3
acetyl	CC(=O)N1CCN(S(C)(=O)=O)CC1	CC(=O)N1C[CH]N(S(C)(=O)=O)CC1 + [H]	406.8
fluoro	CS(=O)(=O)N1CCN(F)CC1	CS(=O)(=O)N1[CH]CN(F)CC1 + [H]	410.0